## Calculated isomers (isolated molecules, 298.15 K)

### C5H8O4 (±0.4 kcal/mol)

isomer: relative enthalpy (kcal/mol)
O=C(O)CCCC(=O)O: 0.0
CC(=O)[C@H](CO)C(=O)O: 19.9
CO[C@H](CC=O)C(=O)O: 38.1

### C15H18 (±0.2 kcal/mol)

C=C(/C=C/Cc1ccccc1)C1CCC1: 0.0
C=C(/C=C\Cc1ccccc1)C1CCC1: 3.3

### C4H5FO2 (±0.17 kcal/mol)

CC(=O)[C@H]1O[C@H]1F: 0.0
CC(=O)[C@H]1O[C@@H]1F: 0.1

### C14H19N3O2S (±0.9 kcal/mol)

O=C([C@H]1CC[C@@H]2CSC[C@@H]21)N(CCO)c1ccncn1: 0.0
CS(=O)(=O)c1c(/N=N/C2(CN)CCC2)ccc2c1CC2: 81.4

### C4H5FO4 (±0.4 kcal/mol)

O=C(O)C(CF)C(=O)O: 0.0
O=C(O)COC(=O)CF: 12.0
O=C(O)[C@H](O)C(=O)CF: 19.6
O=C(CO)OC(=O)CF: 24.0
CC(=O)OOC(=O)CF: 72.1

### C12H18N4O6S (±0.3 kcal/mol)

CN(C)[C@H]1[C@H](C#N)[C@@](C=O)(C(N)=O)[C@@H](CO)[C@@]1(S)OC[N+](=O)[O-]: 0.0
CN(C)[C@H]1[C@H](C#N)[C@@](C=O)(C(N)=O)[C@H](CO)[C@@]1(S)OC[N+](=O)[O-]: 4.0
CN(C)[C@H]1[C@H](C#N)[C@@](C=O)(C(N)=O)[C@H](CO)[C@]1(S)OC[N+](=O)[O-]: 4.0
CN(C)[C@H]1[C@H](C#N)[C@](C=O)(C(N)=O)[C@@H](CO)[C@@]1(S)OC[N+](=O)[O-]: 4.6

### C12H15N5O6S (±0.3 kcal/mol)

CS(=O)(=O)c1nc(C(N)=O)cnc1NC(=O)[C@H]1CC[C@@H](/C=N/O)O1: 0.0
CS(=O)(=O)c1nc(C(N)=O)cnc1NC(=O)[C@H]1CC[C@H](/C=N/O)O1: 1.7
CS(=O)(=O)c1nc(C(N)=O)cnc1NC(=O)[C@H]1CC[C@H](/C=N\O)O1: 2.8
CS(=O)(=O)c1nc(C(N)=O)cnc1NC(=O)[C@H]1CC[C@@H](/C=N\O)O1: 3.5

### C12H15NO3 (±0.7 kcal/mol)

CC(C)CC(=O)Nc1cccc(C(=O)O)c1: 0.0
CCCC(=O)Nc1cccc(C(=O)OC)c1: 11.7